Proton affinities of C=CCC(N)CC=C (calculated, isolated molecules, 298.15 K, ±1.9 kJ/mol)

ion formed         atom  proton affinity (kJ/mol)
C=CCC([NH3+])CC=C  N     948